Computed positions (Å), displacements from the relaxed shape (Å), forces (kcal/mol/Å, ±0.2) and work on the way back, half of force times distance (kcal/mol), a distorted molecule. Atoms in the order of the SMILES, hydrogens last

# N#CC/C=N\OC(=O)CBr

15
positions, displacements, forces, work
N -3.683 -0.272 2.729 -0.098 -0.130 -0.090 200.0 -4.4 -97.7 5.1
C -2.522 -0.321 2.170 0.088 0.022 -0.062 -255.2 -2.3 146.3 15.8
C -1.277 -0.435 1.585 0.102 0.132 0.106 -41.3 -110.4 -50.2 12.1
C -1.042 0.695 0.755 -0.087 0.029 0.023 98.7 -81.3 -11.8 5.6
N -0.014 0.582 0.019 -0.073 -0.155 0.053 52.5 72.9 -73.0 9.5
O 0.830 -0.570 -0.093 0.105 -0.062 -0.048 -90.9 23.9 69.8 7.2
C 1.864 -0.502 -0.955 0.111 0.077 -0.003 -46.4 58.6 -28.4 0.3
O 2.412 -1.520 -0.979 -0.027 0.035 -0.045 75.6 -61.6 -18.9 1.7
C 1.977 0.709 -1.929 0.049 0.149 -0.012 66.3 -98.7 -14.9 5.6
Br 0.617 0.327 -3.229 0.075 -0.131 0.040 -3.9 6.1 -7.9 0.7
H -0.512 -0.969 2.136 0.073 -0.091 -0.023 6.5 12.1 0.9 0.3
H -1.630 -1.584 0.619 -0.108 -0.194 -0.160 24.5 64.4 51.1 11.7
H -1.509 1.605 0.828 0.013 0.022 0.012 -26.1 43.7 -3.9 -0.3
H 1.745 1.568 -1.397 -0.091 0.038 0.050 1.2 44.1 8.5 -1.0
H 3.051 0.470 -2.447 0.175 0.041 -0.026 -61.6 33.0 30.1 5.1

Sum of the work: 79.4 kcal/mol. Energy above the relaxed shape: 95.5 kcal/mol